Enthalpies of homolysis, computed (isolated molecules, 298.15 K, ±0.6 kcal/mol)

COC(CO)(OC)c1ccc(F)cc1:

bond	radicals formed	enthalpy of homolysis (kcal/mol)
C-O	[CH3] (methyl radical) + COC([O])(CO)c1ccc(F)cc1	83.3
C-O	C[O] (methoxy radical) + CO[C](CO)c1ccc(F)cc1	80.9
C-C	CO[C](OC)c1ccc(F)cc1 + [CH2]O	77.4
C-O	[CH2]C(OC)(OC)c1ccc(F)cc1 + [OH] (hydroxyl radical)	95.6
C-C	CO[C](CO)OC + Fc1cc[c]cc1	101.4
C-F	COC(CO)(OC)c1cc[c]cc1 + [F] (fluorine atom)	126.7
C-H	[CH2]OC(CO)(OC)c1ccc(F)cc1 + [H] (hydrogen atom)	97.8
C-H	COC([CH]O)(OC)c1ccc(F)cc1 + [H] (hydrogen atom)	94.1
O-H	COC(C[O])(OC)c1ccc(F)cc1 + [H] (hydrogen atom)	106.7
C-H	COC(CO)(OC)c1[c]cc(F)cc1 + [H] (hydrogen atom)	113.5
C-H	COC(CO)(OC)c1c[c]c(F)cc1 + [H] (hydrogen atom)	115.1

COC(COC(C)=O)(OC)C(C)C:

bond	radicals formed	enthalpy of homolysis (kcal/mol)
C-O	[CH3] (methyl radical) + COC([O])(COC(C)=O)C(C)C	80.8
C-O	C[O] (methoxy radical) + CO[C](COC(C)=O)C(C)C	86.7
C-C	CO[C](OC)C(C)C + [CH2]OC(C)=O	84.6
C-O	[CH2]C(OC)(OC)C(C)C + CC([O])=O	87.5
C-O	COC(C[O])(OC)C(C)C + C[C]=O (acetyl radical)	98.9
C-C	COC(CO[C]=O)(OC)C(C)C + [CH3] (methyl radical)	94.4
C-C	CO[C](COC(C)=O)OC + C[CH]C (isopropyl radical)	83.1
C-C	C[CH]C(COC(C)=O)(OC)OC + [CH3] (methyl radical)	86.2
C-H	[CH2]OC(COC(C)=O)(OC)C(C)C + [H] (hydrogen atom)	96.1
C-H	COC([CH]OC(C)=O)(OC)C(C)C + [H] (hydrogen atom)	98.6
C-H	[CH2]C(=O)OCC(OC)(OC)C(C)C + [H] (hydrogen atom)	98.7
C-H	COC(COC(C)=O)(OC)[C](C)C + [H] (hydrogen atom)	94.4
C-H	[CH2]C(C)C(COC(C)=O)(OC)OC + [H] (hydrogen atom)	102.4

COC(COC(C)=O)(OC)C1CCC1:

bond	radicals formed	enthalpy of homolysis (kcal/mol)
C-O	[CH3] (methyl radical) + COC([O])(COC(C)=O)C1CCC1	80.8
C-O	C[O] (methoxy radical) + CO[C](COC(C)=O)C1CCC1	87.2
C-C	CO[C](OC)C1CCC1 + [CH2]OC(C)=O	85.2
C-O	[CH2]C(OC)(OC)C1CCC1 + CC([O])=O	88.3
C-O	COC(C[O])(OC)C1CCC1 + C[C]=O (acetyl radical)	99.2
C-C	COC(CO[C]=O)(OC)C1CCC1 + [CH3] (methyl radical)	94.6
C-C	CO[C](COC(C)=O)OC + [CH]1CCC1	86.7
C-H	[CH2]OC(COC(C)=O)(OC)C1CCC1 + [H] (hydrogen atom)	96.9
C-H	COC([CH]OC(C)=O)(OC)C1CCC1 + [H] (hydrogen atom)	98.4
C-H	[CH2]C(=O)OCC(OC)(OC)C1CCC1 + [H] (hydrogen atom)	99.1
C-H	COC(COC(C)=O)(OC)[C]1CCC1 + [H] (hydrogen atom)	98.1
C-H	COC(COC(C)=O)(OC)C1[CH]CC1 + [H] (hydrogen atom)	101.1
C-H	COC(COC(C)=O)(OC)C1C[CH]C1 + [H] (hydrogen atom)	100.4

COC(COC(C)=O)OC:

bond	radicals formed	enthalpy of homolysis (kcal/mol)
C-O	[CH3] (methyl radical) + COC([O])COC(C)=O	83.2
C-O	C[O] (methoxy radical) + CO[CH]COC(C)=O	87.3
C-C	CO[CH]OC + [CH2]OC(C)=O	87.6
C-O	[CH2]C(OC)OC + CC([O])=O	88.9
C-O	COC(C[O])OC + C[C]=O (acetyl radical)	100.6
C-C	COC(CO[C]=O)OC + [CH3] (methyl radical)	95.0
C-H	[CH2]OC(COC(C)=O)OC + [H] (hydrogen atom)	97.1
C-H	CO[C](COC(C)=O)OC + [H] (hydrogen atom)	95.3
C-H	COC([CH]OC(C)=O)OC + [H] (hydrogen atom)	99.1
C-H	[CH2]C(=O)OCC(OC)OC + [H] (hydrogen atom)	98.7